# Calculated effects of one substituent (isolated molecules, 298.15 K, machine-learned potential, ±2 kJ/mol)

## Addition of hydrogen cyanide to the carbonyl group with C#N

{"substituent": "acetamido", "molecule": "COC(=O)CC(CC=O)NC(C)=O", "product": "COC(=O)CC(CC(O)C#N)NC(C)=O", "reaction_enthalpy_kj_per_mol": -69}
{"substituent": "methoxy", "molecule": "COC(=O)CC(CC=O)OC", "product": "COC(=O)CC(CC(O)C#N)OC", "reaction_enthalpy_kj_per_mol": -69}
{"substituent": "H", "molecule": "COC(=O)CCCC=O", "product": "COC(=O)CCCC(O)C#N", "reaction_enthalpy_kj_per_mol": -68}
{"substituent": "2-thienyl", "molecule": "COC(=O)CC(CC=O)c1cccs1", "product": "COC(=O)CC(CC(O)C#N)c1cccs1", "reaction_enthalpy_kj_per_mol": -61}
{"substituent": "cyano", "molecule": "COC(=O)CC(C#N)CC=O", "product": "COC(=O)CC(C#N)CC(O)C#N", "reaction_enthalpy_kj_per_mol": -52}
{"substituent": "carboxy", "molecule": "COC(=O)CC(CC=O)C(=O)O", "product": "COC(=O)CC(CC(O)C#N)C(=O)O", "reaction_enthalpy_kj_per_mol": -51}
{"substituent": "difluoromethyl", "molecule": "COC(=O)CC(CC=O)C(F)F", "product": "COC(=O)CC(CC(O)C#N)C(F)F", "reaction_enthalpy_kj_per_mol": -49}

## Bond dissociation enthalpy

{"substituent": "formyl", "molecule": "CCC(N)C(=O)NCC=O", "product": "CCC(N)C(=O)N[CH]C=O + [H]", "bond_dissociation_enthalpy_kj_per_mol": 332}
{"substituent": "nitro", "molecule": "CCC(N)C(=O)NC[N+](=O)[O-]", "product": "CCC(N)C(=O)N[CH][N+](=O)[O-] + [H]", "bond_dissociation_enthalpy_kj_per_mol": 370}
{"substituent": "acetamido", "molecule": "CCC(N)C(=O)NCNC(C)=O", "product": "CCC(N)C(=O)N[CH]NC(C)=O + [H]", "bond_dissociation_enthalpy_kj_per_mol": 378}
{"substituent": "aminomethyl", "molecule": "CCC(N)C(=O)NCCN", "product": "CCC(N)C(=O)N[CH]CN + [H]", "bond_dissociation_enthalpy_kj_per_mol": 384}
{"substituent": "methyl", "molecule": "CCNC(=O)C(N)CC", "product": "C[CH]NC(=O)C(N)CC + [H]", "bond_dissociation_enthalpy_kj_per_mol": 386}
{"substituent": "isopropyl", "molecule": "CCC(N)C(=O)NCC(C)C", "product": "CCC(N)C(=O)N[CH]C(C)C + [H]", "bond_dissociation_enthalpy_kj_per_mol": 392}
{"substituent": "bromo", "molecule": "CCC(N)C(=O)NCBr", "product": "CCC(N)C(=O)N[CH]Br + [H]", "bond_dissociation_enthalpy_kj_per_mol": 401}
{"substituent": "acetoxy", "molecule": "CCC(N)C(=O)NCOC(C)=O", "product": "CCC(N)C(=O)N[CH]OC(C)=O + [H]", "bond_dissociation_enthalpy_kj_per_mol": 410}

## Proton affinity

{"substituent": "fluoro", "molecule": "CC#CCC(N)(O)F", "product": "CC#CCC([NH3+])(O)F", "proton_affinity_kj_per_mol": 877}
{"substituent": "H", "molecule": "CC#CCC(N)O", "product": "CC#CCC([NH3+])O", "proton_affinity_kj_per_mol": 913}
{"substituent": "methylthio", "molecule": "CC#CCC(N)(O)SC", "product": "CC#CCC([NH3+])(O)SC", "proton_affinity_kj_per_mol": 918}
{"substituent": "4-chlorophenyl", "molecule": "CC#CCC(N)(O)c1ccc(Cl)cc1", "product": "CC#CCC([NH3+])(O)c1ccc(Cl)cc1", "proton_affinity_kj_per_mol": 923}
{"substituent": "methoxy", "molecule": "CC#CCC(N)(O)OC", "product": "CC#CCC([NH3+])(O)OC", "proton_affinity_kj_per_mol": 924}
{"substituent": "cyclobutyl", "molecule": "CC#CCC(N)(O)C1CCC1", "product": "CC#CCC([NH3+])(O)C1CCC1", "proton_affinity_kj_per_mol": 939}
{"substituent": "cyclopropyl", "molecule": "CC#CCC(N)(O)C1CC1", "product": "CC#CCC([NH3+])(O)C1CC1", "proton_affinity_kj_per_mol": 941}